## Isomers (calculated, isolated molecules, 298.15 K)

### C12H14O (±0.2 kcal/mol)

isomer,ΔH relative to the lowest isomer listed (kcal/mol)
OCc1cccc(/C=C/C2CC2)c1,0.0
OCc1cccc(/C=C\C2CC2)c1,0.2

### C7H12OS (±0.4 kcal/mol)

isomer,ΔH relative to the lowest isomer listed (kcal/mol)
C=CC[C@H](O)/C=C\SC,0.0
C=C(C)C/C=C/[S@](C)=O,11.2
C=CC/C=C/C[S@](C)=O,13.3
C[S@](=O)C/C=C\C1CC1,18.7
C[S@](=O)/C=C/CC1CC1,20.1

### C15H24BN3O3 (±0.3 kcal/mol)

isomer,ΔH relative to the lowest isomer listed (kcal/mol)
CO[C@H]1C[C@@](NN)(B(O)O)c2c3c(cc(N(C)C)c21)CCC3,0.0
CO[C@H]1C[C@](NN)(B(O)O)c2c3c(cc(N(C)C)c21)CCC3,5.1

### C14H27BrSi (±0.3 kcal/mol)

isomer,ΔH relative to the lowest isomer listed (kcal/mol)
C[Si](C)(C)[C@H]1CC[C@H](Br)[C@H]2CCCCC[C@H]21,0.0
C[Si](C)(C)[C@H]1CC[C@H](Br)[C@@H]2CCCCC[C@H]21,0.9
C[Si](C)(C)[C@H]1CC[C@H](Br)[C@H]2CCCCC[C@@H]21,1.1
C[Si](C)(C)[C@H]1CC[C@@H](Br)[C@H]2CCCCC[C@H]21,2.3

### C3H3NS (±0.15 kcal/mol)

isomer,ΔH relative to the lowest isomer listed (kcal/mol)
N#C/C=C\S,0.0
N#C/C=C/S,1.9

### C7H14FN2O5PS2 (±0.3 kcal/mol)

isomer,ΔH relative to the lowest isomer listed (kcal/mol)
COC[P@]([C@H](F)[N+](=O)[O-])[C@@]1(S(N)(=O)=O)CCSC1,0.0
COC[P@]([C@@H](F)[N+](=O)[O-])[C@]1(S(N)(=O)=O)CCSC1,0.5
COC[P@]([C@H](F)[N+](=O)[O-])[C@]1(S(N)(=O)=O)CCSC1,1.0
COC[P@]([C@@H](F)[N+](=O)[O-])[C@@]1(S(N)(=O)=O)CCSC1,1.2

### C13H12 (±0.2 kcal/mol)

isomer,ΔH relative to the lowest isomer listed (kcal/mol)
C#C/C=C(\c1ccccc1)C1CC1,0.0
C#C/C=C(/c1ccccc1)C1CC1,0.1

### C14H17N5O3S (±0.3 kcal/mol)

isomer,ΔH relative to the lowest isomer listed (kcal/mol)
CCO/C(=N/[C@H]1CCc2oc(NC(C)=O)cc2C1)c1nnns1,0.0
CCO/C(=N\[C@H]1CCc2oc(NC(C)=O)cc2C1)c1nnns1,3.4